## Electron affinities of radicals (computed, gas phase, 298.15 K, ±3 kJ/mol)

radical: anion, electron affinity (kJ/mol)
- [CH2]C(=O)NN1CCC(N(C)C)CC1=O: [CH2-]C(=O)NN1CCC(N(C)C)CC1=O, 187.0
- [CH2]C(=O)NN1CCC(Cc2ccccc2)CC1=O: [CH2-]C(=O)NN1CCC(Cc2ccccc2)CC1=O, 187.3
- CC(=O)NN1CCC(Cc2ccccc2)[CH]C1=O: CC(=O)NN1CCC(Cc2ccccc2)[CH-]C1=O, 198.8
- CC(=O)NN1CCC(N(C)C)[CH]C1=O: CC(=O)NN1CCC(N(C)C)[CH-]C1=O, 201.9
- CC(=O)[N]N1CCC(N(C)C)CC1=O: CC(=O)[N-]N1CCC(N(C)C)CC1=O, 247.4
- CC(=O)[N]N1CCC(Cc2ccccc2)CC1=O: CC(=O)[N-]N1CCC(Cc2ccccc2)CC1=O, 263.8